Calculated bond dissociation enthalpies (isolated molecules, 298.15 K, ±0.4 kcal/mol)

BCCC#N

bond  radicals formed                  bond dissociation enthalpy (kcal/mol)
C-C   BC[CH2] + [C]#N                  119.9
B-H   [BH]CCC#N + [H] (hydrogen atom)  104.4
C-B   [BH2] + [CH2]CC#N                104.0
C-H   B[CH]CC#N + [H] (hydrogen atom)  91.5
C-H   BC[CH]C#N + [H] (hydrogen atom)  90.8
C-C   B[CH2] + [CH2]C#N                74.1

BCCC(C)=O

bond  radicals formed                      bond dissociation enthalpy (kcal/mol)
B-H   [BH]CCC(C)=O + [H] (hydrogen atom)   104.1
C-B   [BH2] + [CH2]CC(C)=O                 102.9
C-H   BCCC([CH2])=O + [H] (hydrogen atom)  96.4
C-H   B[CH]CC(C)=O + [H] (hydrogen atom)   89.8
C-H   BC[CH]C(C)=O + [H] (hydrogen atom)   89.0
C-C   BCC[C]=O + [CH3] (methyl radical)    84.4
C-C   BC[CH2] + C[C]=O (acetyl radical)    82.8
C-C   B[CH2] + [CH2]C(C)=O                 75.1

BCCF

bond  radicals formed                bond dissociation enthalpy (kcal/mol)
C-F   BC[CH2] + [F] (fluorine atom)  112.8
C-B   [BH2] + [CH2]CF                104.5
B-H   [BH]CCF + [H] (hydrogen atom)  104.2
C-H   BC[CH]F + [H] (hydrogen atom)  98.8
C-H   B[CH]CF + [H] (hydrogen atom)  91.0
C-C   B[CH2] + [CH2]F                83.6

BCCN

bond  radicals formed                  bond dissociation enthalpy (kcal/mol)
B-H   [BH]CCN + [H] (hydrogen atom)    103.6
C-B   [BH2] + [CH2]CN                  103.1
N-H   BCC[NH] + [H] (hydrogen atom)    99.3
C-H   B[CH]CN + [H] (hydrogen atom)    89.6
C-N   BC[CH2] + [NH2] (amino radical)  84.6
C-H   BC[CH]N + [H] (hydrogen atom)    80.4
C-C   B[CH2] + [CH2]N                  73.2

BCCO

bond  radicals formed                    bond dissociation enthalpy (kcal/mol)
O-H   BCC[O] + [H] (hydrogen atom)       105.8
B-H   [BH]CCO + [H] (hydrogen atom)      103.7
C-B   [BH2] + [CH2]CO                    103.4
C-O   BC[CH2] + [OH] (hydroxyl radical)  93.5
C-H   B[CH]CO + [H] (hydrogen atom)      90.0
C-H   BC[CH]O + [H] (hydrogen atom)      86.1
C-C   B[CH2] + [CH2]O                    77.8

BCCOC

bond  radicals formed                   bond dissociation enthalpy (kcal/mol)
C-B   [BH2] + [CH2]COC                  104.1
B-H   [BH]CCOC + [H] (hydrogen atom)    104.1
C-H   BCCO[CH2] + [H] (hydrogen atom)   96.3
C-H   B[CH]COC + [H] (hydrogen atom)    90.2
C-H   BC[CH]OC + [H] (hydrogen atom)    87.4
C-O   BC[CH2] + C[O] (methoxy radical)  85.5
C-O   BCC[O] + [CH3] (methyl radical)   84.9
C-C   B[CH2] + [CH2]OC                  78.2